## Calculated tautomeric equilibria (isolated molecules, 298.15 K, from a machine-learned potential, ±0.7 kcal/mol)

tautomer A: tautomer B; ΔH (A to B) (kcal/mol); ΔG (A to B) (kcal/mol)
- CC(=O)Nc1cocc1-c1ccccc1: C=C(O)Nc1cocc1-c1ccccc1; 25.6; 26.0
- CC(=O)Nc1cocc1-c1ccccc1: CC(O)=Nc1cocc1-c1ccccc1; 11.7; 12.3